Proton affinities (computed, isolated molecules, 298.15 K, ±0.7 kcal/mol):

**O=C(Oc1nnc(C(=O)n2nnc(Cl)n2)o1)c1cc[nH]n1**

{"ion_formed": "O=C(Oc1[nH+]nc(C(=O)n2nnc(Cl)n2)o1)c1cc[nH]n1", "atom": "N", "proton_affinity_kcal_per_mol": 211.8}
{"ion_formed": "O=C(Oc1n[nH+]c(C(=O)n2nnc(Cl)n2)o1)c1cc[nH]n1", "atom": "N", "proton_affinity_kcal_per_mol": 207.6}
{"ion_formed": "O=C(Oc1nnc(C(=O)n2n[nH+]c(Cl)n2)o1)c1cc[nH]n1", "atom": "N", "proton_affinity_kcal_per_mol": 200.4}
{"ion_formed": "O=C(Oc1nnc(C(=O)n2nnc(Cl)n2)o1)c1cc[nH][nH+]1", "atom": "N", "proton_affinity_kcal_per_mol": 199.8}
{"ion_formed": "O=C(Oc1nnc(C(=O)n2nnc(Cl)[nH+]2)o1)c1cc[nH]n1", "atom": "N", "proton_affinity_kcal_per_mol": 197.4}
{"ion_formed": "O=C(Oc1nnc(C(=O)n2nc(Cl)n[nH+]2)o1)c1cc[nH]n1", "atom": "N", "proton_affinity_kcal_per_mol": 197.1}
{"ion_formed": "O=C(c1nnc(OC(=[OH+])c2cc[nH]n2)o1)n1nnc(Cl)n1", "atom": "O", "proton_affinity_kcal_per_mol": 196.7}
{"ion_formed": "O=C(Oc1nnc(C(=[OH+])n2nnc(Cl)n2)o1)c1cc[nH]n1", "atom": "O", "proton_affinity_kcal_per_mol": 189.6}

**O=C(Oc1nncnc1S)C(F)(F)c1nnc(Br)nc1Cl**

{"ion_formed": "O=C(Oc1n[nH+]cnc1S)C(F)(F)c1nnc(Br)nc1Cl", "atom": "N", "proton_affinity_kcal_per_mol": 216.3}
{"ion_formed": "O=C(Oc1[nH+]ncnc1S)C(F)(F)c1nnc(Br)nc1Cl", "atom": "N", "proton_affinity_kcal_per_mol": 209.7}
{"ion_formed": "O=C(Oc1nnc[nH+]c1S)C(F)(F)c1nnc(Br)nc1Cl", "atom": "N", "proton_affinity_kcal_per_mol": 205.5}
{"ion_formed": "O=C(Oc1nncnc1S)C(F)(F)c1n[nH+]c(Br)nc1Cl", "atom": "N", "proton_affinity_kcal_per_mol": 202.5}
{"ion_formed": "O=C(Oc1nncnc1S)C(F)(F)c1[nH+]nc(Br)nc1Cl", "atom": "N", "proton_affinity_kcal_per_mol": 202.3}
{"ion_formed": "O=C(Oc1nncnc1S)C(F)(F)c1nnc(Br)[nH+]c1Cl", "atom": "N", "proton_affinity_kcal_per_mol": 190.2}
{"ion_formed": "O=C(Oc1nncnc1[SH2+])C(F)(F)c1nnc(Br)nc1Cl", "atom": "S", "proton_affinity_kcal_per_mol": 177.2}
{"ion_formed": "O=C([OH+]c1nncnc1S)C(F)(F)c1nnc(Br)nc1Cl", "atom": "O", "proton_affinity_kcal_per_mol": 164.7}

**O=C(Oc1nncs1)c1nccc2ccnnc12**

{"ion_formed": "O=C(Oc1[nH+]ncs1)c1nccc2ccnnc12", "atom": "N", "proton_affinity_kcal_per_mol": 220.8}
{"ion_formed": "O=C(Oc1nncs1)c1nccc2ccn[nH+]c12", "atom": "N", "proton_affinity_kcal_per_mol": 220.1}
{"ion_formed": "O=C(Oc1n[nH+]cs1)c1nccc2ccnnc12", "atom": "N", "proton_affinity_kcal_per_mol": 219.2}
{"ion_formed": "O=C(Oc1nncs1)c1nccc2cc[nH+]nc12", "atom": "N", "proton_affinity_kcal_per_mol": 216.9}
{"ion_formed": "O=C(Oc1nncs1)c1[nH+]ccc2ccnnc12", "atom": "N", "proton_affinity_kcal_per_mol": 215.6}